Calculated bond lengths and angles of CS(=O)(=O)c1cc(S(C)(=O)=O)on1 (gas phase, atoms numbered as in the SMILES, hydrogens last)

bond: length (Å)
C1-S2: 1.757
S2=O3: 1.429
S2=O4: 1.428
S2-C5: 1.773
C5:C6: 1.420
C6:C7: 1.353
C7-S8: 1.768
S8-C9: 1.759
S8=O10: 1.425
S8=O11: 1.427
C7:O12: 1.345
O12:N13: 1.386
N13:C5: 1.307
C1-H14: 1.088
C1-H15: 1.086
C1-H16: 1.085
C6-H17: 1.074
C9-H18: 1.086
C9-H19: 1.088
C9-H20: 1.087

angle: value (degrees)
C1-S2-O3: 109.6
C1-S2-O4: 109.2
C1-S2-C5: 103.0
O3-S2-O4: 120.5
O3-S2-C5: 105.8
O4-S2-C5: 107.2
S2-C5-C6: 126.0
S2-C5-N13: 121.0
C6-C5-N13: 113.0
C5-C6-C7: 101.9
C6-C7-S8: 130.3
C6-C7-O12: 111.6
S8-C7-O12: 118.1
C7-S8-C9: 102.3